Isomers, calculated (isolated molecules, 298.15 K, ±0.014 eV)

C14H19F3O5

isomer: enthalpy above the lowest of these (eV)
C=C(C(=O)OC)[C@@]1(CC)[C@H](OC(F)(F)F)[C@H]1[C@@](C)(C=O)OC: 0.000
C=C(C(=O)OC)[C@@]1(CC)[C@@H](OC(F)(F)F)[C@@H]1[C@@](C)(C=O)OC: 0.032
C=C(C(=O)OC)[C@@]1(CC)[C@@H](OC(F)(F)F)[C@@H]1[C@](C)(C=O)OC: 0.045
C=C(C(=O)OC)[C@@]1(CC)[C@H](OC(F)(F)F)[C@@H]1[C@@](C)(C=O)OC: 0.146

C13H16FN4O3PS

CSc1c(/C(=N\O)C(C)=O)c(NN)cc2c([P@@](C)CF)noc12: 0.000
CSc1c(/C(=N/O)C(C)=O)c(NN)cc2c([P@@](C)CF)noc12: 0.104

C10H18ClF2N3O2S

CS[C@@H]1C[C@H](N[C@@]2(NO)C[C@@H](Cl)CN[C@@H]2F)[C@]1(O)F: 0.000
CS[C@@H]1C[C@@H](N[C@@]2(NO)C[C@H](Cl)CN[C@@H]2F)[C@@]1(O)F: 0.078
CS[C@@H]1C[C@@H](N[C@@]2(NO)C[C@H](Cl)CN[C@H]2F)[C@@]1(O)F: 0.182
CS[C@@H]1C[C@@H](N[C@]2(NO)C[C@@H](Cl)CN[C@H]2F)[C@@]1(O)F: 0.271